Electron affinities of radicals, computed (gas phase, 298.15 K, ±1.8 kJ/mol)

radical: anion; electron affinity (kJ/mol)
CB(C)[CH]C(N)=O: CB(C)[CH-]C(N)=O; 241
CB(C)CC([NH])=O: CB(C)CC([NH-])=O; 272